## Calculated bonds broken and formed (gas phase, 298.15 K, bond dissociation enthalpies in kJ/mol, machine-learned potential, ±2 kJ/mol)

CC(=O)Oc1coc(N)n1 + chloromethane (CCl) -> methylamine (CN) + CC(=O)Oc1coc(Cl)n1: ΔH 65.1 kJ/mol
  broken: N-C in CC(=O)Oc1coc(N)n1 485.3, C-Cl in chloromethane (CCl) 349.7
  formed: N-C in methylamine (CN) 352.4, C-Cl in CC(=O)Oc1coc(Cl)n1 417.5

CC(=O)Oc1coc(OC(C)=O)n1 + bromine (BrBr) -> CC(=O)Oc1coc(Br)n1 + CC(=O)OBr: ΔH 106.4 kJ/mol
  broken: C-O in CC(=O)Oc1coc(OC(C)=O)n1 444.7, Br-Br in bromine (BrBr) 192.5
  formed: C-Br in CC(=O)Oc1coc(Br)n1 353.0, O-Br in CC(=O)OBr 177.8

CC(=O)Oc1coc(S)n1 + hydrogen fluoride (F) -> CC(=O)F + Oc1coc(S)n1: ΔH 13.5 kJ/mol
  broken: C-O in CC(=O)Oc1coc(S)n1 291.9, F-H in hydrogen fluoride (F) 570.3
  formed: C-F in CC(=O)F 509.2, O-H in Oc1coc(S)n1 339.5

CC(=O)Oc1nc(Br)co1 + methane (C) -> COc1nc(Br)co1 + acetaldehyde (CC=O): ΔH 87.4 kJ/mol
  broken: O-C in CC(=O)Oc1nc(Br)co1 256.0, C-H in methane (C) 438.0
  formed: O-C in COc1nc(Br)co1 233.7, C-H in acetaldehyde (CC=O) 372.9

CC(=O)Oc1nc(C(C)(C)C)co1 + hydrogen chloride (Cl) -> CC(C)(C)Cl + CC(=O)Oc1ncco1: ΔH 32.6 kJ/mol
  broken: C-C in CC(=O)Oc1nc(C(C)(C)C)co1 458.4, Cl-H in hydrogen chloride (Cl) 431.1
  formed: C-Cl in CC(C)(C)Cl 357.3, C-H in CC(=O)Oc1ncco1 499.6

CC(=O)Oc1nc(C(C)=O)co1 + hydrogen chloride (Cl) -> chloromethane (CCl) + CC(=O)Oc1nc(C=O)co1: ΔH 65.3 kJ/mol
  broken: C-C in CC(=O)Oc1nc(C(C)=O)co1 369.1, Cl-H in hydrogen chloride (Cl) 431.1
  formed: C-Cl in chloromethane (CCl) 349.7, C-H in CC(=O)Oc1nc(C=O)co1 385.2